## Computed reaction thermochemistry (gas phase, 298.15 K, machine-learned potential, ±0.6 kcal/mol)

reaction	ΔH (kcal/mol)	Gibbs energy of reaction (kcal/mol)
O=CC1=CC2C=CCC1C2 + hydroxylamine, NO -> ON=CC1=CC2C=CCC1C2 + water, O	-13.6	-12.1
O=CC1=CC2C=CCC1C2 + bromine, BrBr -> O=CC1(Br)C2CC=CC(C2)C1Br	-25.3	-13.4
O=CC1=CC2C=CCC1C2 + hydrogen cyanide, C#N -> N#CC(O)C1=CC2C=CCC1C2	-9.3	1.6
O=CC1=CC2C=CCC1C2 + methylamine, CN -> CN=CC1=CC2C=CCC1C2 + water, O	-5.6	-4.3
O=CC1=CC2C=CCC1C2 + chlorine, ClCl -> O=CC1=CC2C=CCC1(Cl)C2 + hydrogen chloride, Cl	-29.8	-29.1
O=CC1=CC2C=CCC1C2 + water, O -> O=CC1=CC2CC(O)CC1C2	-9.8	1.5
O=CC1=CC2C=CCC1C2 + hydrogen chloride, Cl -> O=CC1=CC2CC1CCC2Cl	-16.3	-5.4
O=CC1=CC2C=CCC1C2 + water, O -> O=CC1(O)CC2C=CCC1C2	-11.2	0.5
OC1=CC2C=CCC1C2 + bromine, BrBr -> OC1=CC2CC1CC(Br)C2Br	-31.6	-20.1
OC1=CC2C=CCC1C2 + water, O -> OC1=CC2CC1CCC2O	-11.7	-0.2
OC1=CC2C=CCC1C2 + hydrogen, [H][H] -> OC1=CC2CCCC1C2	-29.1	-20.0
OC1=CC2C=CCC1C2 + bromine, BrBr -> OC1(Br)C2CC=CC(C2)C1Br	-31.8	-20.1
OC1=CC2C=CCC1C2 + hydrogen chloride, Cl -> OC1C2CC=CC(C2)C1Cl	-14.9	-4.0
OC1=CC2C=CCC1C2 + hydrogen bromide, Br -> OC1C2CC=CC(C2)C1Br	-16.9	-6.2
OC1=CC2C=CCC1C2 + chlorine, ClCl -> OC1=CC2(Cl)C=CCC1C2 + hydrogen chloride, Cl	-32.4	-31.8
OC1=CC2C=CCC1C2 + hydrogen bromide, Br -> OC1=CC2CC1CCC2Br	-19.8	-8.8
OCC1=CC2C=CCC1C2 + bromine, BrBr -> OCC1(Br)C2CC=CC(C2)C1Br	-31.7	-19.0
OCC1=CC2C=CCC1C2 + hydrogen bromide, Br -> OCC1=CC2CC(Br)CC1C2	-18.4	-7.4
OCC1=CC2C=CCC1C2 + hydrogen chloride, Cl -> OCC1(Cl)CC2C=CCC1C2	-20.2	-8.4
OCC1=CC2C=CCC1C2 + hydrogen bromide, Br -> OCC1C2CC=CC(C2)C1Br	-20.4	-8.7
OCC1=CC2C=CCC1C2 + methane, C -> CC1=CC2C=CCC1C2 + methanol, CO	5.0	3.1
OCC1=CC2C=CCC1C2 + bromine, BrBr -> OCC1=CC2CC1CC(Br)C2Br	-30.8	-19.3
OCC1=CC2C=CCC1C2 + chlorine, ClCl -> OCC1=CC2C=CC(Cl)C1C2 + hydrogen chloride, Cl	-30.7	-30.1
OCC1=CC2C=CCC1C2 + hydrogen, [H][H] -> OCC1=CC2CCCC1C2	-28.6	-19.7